Calculated bond strengths of CCC(=O)CN(C)C (gas phase, 298.15 K, ±0.02 eV)

{"bond": "C-C", "radicals_formed": "methyl radical ([CH3]) + [CH2]C(=O)CN(C)C", "bond_dissociation_enthalpy_ev": 3.633}
{"bond": "C-C", "radicals_formed": "ethyl radical ([CH2]C) + CN(C)C[C]=O", "bond_dissociation_enthalpy_ev": 3.566}
{"bond": "C-C", "radicals_formed": "CC[C]=O + [CH2]N(C)C", "bond_dissociation_enthalpy_ev": 3.236}
{"bond": "C-N", "radicals_formed": "[CH2]C(=O)CC + C[N]C", "bond_dissociation_enthalpy_ev": 3.167}
{"bond": "C-N", "radicals_formed": "CCC(=O)C[N]C + methyl radical ([CH3])", "bond_dissociation_enthalpy_ev": 3.437}
{"bond": "C-H", "radicals_formed": "[CH2]CC(=O)CN(C)C + hydrogen atom ([H])", "bond_dissociation_enthalpy_ev": 4.417}
{"bond": "C-H", "radicals_formed": "C[CH]C(=O)CN(C)C + hydrogen atom ([H])", "bond_dissociation_enthalpy_ev": 3.930}
{"bond": "C-H", "radicals_formed": "CCC(=O)[CH]N(C)C + hydrogen atom ([H])", "bond_dissociation_enthalpy_ev": 3.410}
{"bond": "C-H", "radicals_formed": "[CH2]N(C)CC(=O)CC + hydrogen atom ([H])", "bond_dissociation_enthalpy_ev": 4.036}